Calculated positions (Å), displacements from the relaxed shape (Å), forces (eV/Å, ±0.009) and work on the way back, half of force times distance (eV), distorted molecules. Atoms in the order of the SMILES, hydrogens last

COc1ccc(CC(=O)O[C@H](C)CC(=O)O)cc1

atom x y z dx dy dz Fx Fy Fz work
C1 0.274 2.495 3.984 0.007 -0.004 -0.016 -1.220 0.299 0.994 0.013
O2 0.404 1.078 3.951 -0.018 -0.014 -0.002 0.221 0.641 -0.328 0.006
C3 0.804 0.561 2.759 -0.008 0.004 -0.007 0.238 -0.778 -0.163 0.002
C4 1.081 1.284 1.605 0.017 -0.012 -0.008 -0.002 0.128 -0.481 -0.001
C5 1.472 0.630 0.420 0.010 -0.006 -0.030 -0.404 -0.520 0.976 0.015
C6 1.586 -0.771 0.413 -0.022 -0.027 0.000 0.354 1.478 -0.714 0.024
C7 1.942 -1.462 -0.862 -0.003 -0.004 0.010 0.589 -0.193 -1.299 0.007
C8 0.691 -1.743 -1.685 0.007 -0.005 -0.027 -1.507 -2.172 0.560 0.007
O9 0.130 -2.850 -1.766 -0.030 -0.035 0.014 1.404 2.493 -0.046 0.065
O10 0.171 -0.607 -2.188 -0.032 -0.006 0.004 1.024 -0.007 0.412 0.016
C11 -1.083 -0.683 -2.826 -0.011 0.002 0.041 -0.292 -1.166 -2.842 0.058
C12 -1.206 0.543 -3.734 -0.033 -0.020 -0.021 3.296 0.449 1.622 0.076
C13 -2.196 -0.822 -1.816 0.000 0.000 0.019 0.037 -0.012 -0.187 0.002
C14 -1.951 0.121 -0.694 0.006 0.011 -0.020 0.236 -0.602 1.453 0.017
O15 -2.043 1.313 -0.724 -0.015 0.001 -0.009 -0.055 0.578 -0.216 -0.002
O16 -1.584 -0.556 0.425 0.025 0.012 -0.005 -0.409 -0.757 -1.095 0.007
C17 1.356 -1.474 1.574 0.007 -0.004 -0.005 -0.173 -0.700 -0.056 -0.001
C18 0.956 -0.832 2.724 0.000 0.001 -0.019 -0.034 0.240 0.336 0.003
H19 -0.038 2.740 5.032 0.007 0.009 0.019 0.237 -0.237 -1.043 0.010
H20 1.185 3.037 3.770 -0.025 0.032 -0.014 0.439 -0.177 -0.103 0.008
H21 -0.507 2.848 3.280 -0.013 0.011 -0.016 0.324 -0.266 0.375 0.007
H22 0.970 2.352 1.596 0.013 -0.017 -0.005 0.019 0.196 -0.048 0.001
H23 1.612 1.215 -0.478 -0.023 -0.001 -0.031 0.100 -0.088 0.006 0.001
H24 2.618 -0.816 -1.490 0.013 0.026 -0.008 -0.566 -0.653 0.670 0.015
H25 2.425 -2.433 -0.671 -0.001 -0.021 0.001 -0.159 0.432 -0.129 0.005
H26 -1.058 -1.608 -3.501 0.006 -0.028 -0.014 -0.208 1.062 1.040 0.023
H27 -2.067 0.557 -4.283 0.026 0.020 0.012 -2.223 -0.268 -1.449 0.040
H28 -1.210 1.425 -3.094 -0.026 -0.025 -0.010 -0.030 0.117 -0.034 0.001
H29 -0.309 0.649 -4.404 0.021 0.033 -0.006 -0.896 -0.349 0.578 0.017
H30 -2.219 -1.852 -1.492 0.023 -0.008 -0.019 -0.173 -0.073 0.321 0.005
H31 -3.134 -0.527 -2.257 0.006 0.030 0.051 -0.314 -0.105 -0.324 0.011
H32 -1.357 0.055 1.110 -0.017 -0.025 0.013 0.273 0.854 0.656 0.009
H33 1.441 -2.561 1.528 -0.002 -0.014 -0.040 -0.022 0.299 0.260 0.007
H34 0.772 -1.389 3.621 0.016 0.001 -0.026 -0.104 -0.142 0.292 0.005

Sum of the work: 0.477 eV. Energy above the relaxed shape: 0.477 eV

N#C[C@](N)(Cc1ccccc1)OC(F)(F)F

atom x y z dx dy dz Fx Fy Fz work
N1 1.689 1.481 -3.553 0.014 0.018 -0.011 -2.419 -3.615 6.506 0.085
C2 1.289 0.905 -2.522 0.006 -0.010 0.083 2.632 4.603 -8.409 0.364
C3 0.698 0.301 -1.377 -0.040 0.053 0.024 1.598 -4.897 -0.656 0.170
N4 0.064 -0.972 -1.770 -0.006 -0.035 0.023 2.739 4.330 -3.838 0.128
C5 -0.178 1.171 -0.662 0.046 -0.043 0.032 -2.886 2.961 -2.594 0.172
C6 -0.918 0.566 0.407 0.001 -0.016 -0.074 0.870 -0.169 5.655 0.207
C7 -2.163 -0.023 0.443 0.019 -0.035 0.118 -1.136 0.758 -5.247 0.334
C8 -2.897 -0.643 1.402 -0.074 -0.048 0.002 8.082 2.827 4.296 0.363
C9 -2.196 -0.658 2.695 0.011 -0.024 0.050 0.715 1.570 -3.773 0.109
C10 -0.917 -0.036 2.833 0.033 0.026 0.022 -2.999 -0.167 -3.984 0.095
C11 -0.331 0.614 1.689 -0.022 0.072 -0.047 1.164 -1.110 2.057 0.101
O12 1.809 0.115 -0.423 0.000 0.068 -0.003 1.089 -0.835 0.693 0.029
C13 3.004 -0.381 -0.807 0.001 0.052 0.001 0.125 -1.338 -0.183 0.035
F14 2.882 -1.385 -1.789 -0.025 -0.017 -0.026 0.328 1.615 1.547 0.038
F15 3.641 -0.955 0.268 0.051 0.022 0.022 -1.097 0.977 -1.652 0.035
F16 3.789 0.574 -1.304 -0.015 0.055 -0.026 -0.115 -0.739 0.232 0.022
H17 0.654 -1.645 -2.196 -0.020 -0.058 0.072 0.759 -0.146 -0.402 0.018
H18 -0.388 -1.344 -1.074 -0.017 0.033 -0.077 -3.116 -2.378 4.789 0.197
H19 -0.905 1.536 -1.457 0.048 0.006 -0.018 0.632 -0.285 0.831 -0.007
H20 0.424 2.043 -0.433 0.071 -0.042 -0.047 -0.210 0.152 0.686 0.027
H21 -2.570 0.084 -0.589 0.095 0.036 0.054 -0.494 -0.547 0.717 0.014
H22 -3.744 -1.033 1.195 0.060 -0.003 -0.071 -5.635 -2.556 -0.965 0.131
H23 -2.685 -1.073 3.482 0.019 0.029 -0.001 -1.016 -1.221 2.348 0.029
H24 -0.493 -0.091 3.760 -0.026 -0.007 -0.019 1.390 0.198 2.052 0.038
H25 0.698 0.989 1.908 0.028 0.008 0.041 -1.002 0.012 -0.707 0.028

Sum of the work: 2.763 eV. Energy above the relaxed shape: 2.735 eV